## Conformers of C(=N/[C@H]1SCN[C@H]2OCC[C@@H]21)/c1cccnc1 (calculated, isolated molecules, atoms numbered as in the SMILES, hydrogens last, ±0.1 kcal/mol)

conformer: shape, ΔE (kcal/mol)
1: C1-N2-C3-S4 103°; N2-C1-C12-C13 -41°; N2 on C3 equatorial; O8 on C7 equatorial; C10 on C11 equatorial, 0.00
2: C1-N2-C3-S4 98°; N2-C1-C12-C13 -40°, 0.06
3: C1-N2-C3-S4 99°; N2-C1-C12-C13 140°, 0.58